Computed geometry (gas phase, Å, at the energy minimum)

CP(C)CC(=O)NCc1ccncc1, C10H15N2OP

Rotational constants (GHz): 0.990, 0.364, 0.320

29
CP(C)CC(=O)NCc1ccncc1 C10H15N2OP
C -0.2530 -3.7744 1.6354
P -0.5146 -2.0436 1.0910
C 1.1718 -1.3695 1.3353
C -0.4493 -2.3164 -0.7413
C -0.3138 -1.0121 -1.4923
O 0.5968 -0.7972 -2.2742
N -1.2851 -0.0942 -1.2252
C -1.1808 1.2659 -1.7248
C -0.3663 2.1428 -0.8086
C -0.9739 3.0081 0.0934
C -0.1797 3.7535 0.9583
N 1.1527 3.6922 0.9784
C 1.7289 2.8624 0.1021
C 1.0262 2.0773 -0.8023
H -0.0895 -3.7905 2.7122
H 0.6060 -4.2274 1.1389
H -1.1426 -4.3652 1.4218
H 1.3761 -1.2949 2.4028
H 1.9307 -1.9969 0.8660
H 1.2297 -0.3662 0.9125
H 0.3973 -2.9432 -1.0183
H -1.3729 -2.8173 -1.0377
H -1.8623 -0.2601 -0.4162
H -2.1857 1.6699 -1.8356
H -0.7163 1.2096 -2.7064
H -2.0509 3.1073 0.1273
H -0.6349 4.4327 1.6679
H 2.8106 2.8284 0.1255
H 1.5444 1.4190 -1.4856

CP(C)CNC(=O)CC#N, C6H11N2OP

Rotational constants (GHz): 1.641, 0.726, 0.593

21
CP(C)CNC(=O)CC#N C6H11N2OP
C -1.4385 1.7005 0.0621
P -0.9180 1.1228 1.7217
C 0.8309 1.6853 1.6979
C -0.6698 -0.6822 1.3677
N 0.1284 -1.0067 0.2023
C -0.4415 -1.3675 -0.9651
O -1.6376 -1.5048 -1.1358
C 0.5092 -1.6308 -2.1366
C 1.9103 -1.3333 -1.8626
N 2.9985 -1.0724 -1.5708
H -2.4126 1.2825 -0.1861
H -0.7245 1.4204 -0.7136
H -1.5231 2.7865 0.0830
H 1.3636 1.2811 2.5583
H 0.8488 2.7716 1.7785
H 1.3539 1.4043 0.7819
H -0.2176 -1.1368 2.2495
H -1.6502 -1.1326 1.2225
H 1.1253 -0.8787 0.2380
H 0.1621 -1.0317 -2.9763
H 0.4025 -2.6775 -2.4165

CP(C)CNC(=O)CC(C)(C)C, C9H20NOP

Rotational constants (GHz): 1.368, 0.440, 0.415

32
CP(C)CNC(=O)CC(C)(C)C C9H20NOP
C -2.3535 1.6519 0.3740
P -1.5300 2.5774 1.7238
C -1.3467 1.2245 2.9538
C 0.2017 2.6451 1.0623
N 0.8161 1.3999 0.6497
C 0.8801 1.0236 -0.6567
O 0.3598 1.6804 -1.5450
C 1.6396 -0.2563 -0.9359
C 0.7638 -1.5162 -1.0866
C 1.6837 -2.6633 -1.5010
C 0.0988 -1.8700 0.2417
C -0.3021 -1.3145 -2.1606
H -2.3700 2.2623 -0.5270
H -3.3802 1.4381 0.6697
H -1.8461 0.7145 0.1472
H -2.3325 0.9614 3.3355
H -0.8934 0.3299 2.5240
H -0.7455 1.5667 3.7961
H 0.1849 3.3000 0.1915
H 0.8256 3.1165 1.8229
H 1.2726 0.8271 1.3354
H 2.1753 -0.0890 -1.8706
H 2.3805 -0.4379 -0.1526
H 2.4635 -2.8321 -0.7565
H 2.1651 -2.4481 -2.4556
H 1.1144 -3.5872 -1.6100
H -0.4713 -2.7945 0.1432
H 0.8442 -2.0193 1.0265
H -0.5878 -1.0889 0.5672
H -0.8746 -2.2342 -2.2902
H -0.9896 -0.5118 -1.8996
H 0.1538 -1.0558 -3.1164

CP(C)CNC(=O)CC(F)F, C6H12F2NOP

Rotational constants (GHz): 1.652, 0.487, 0.446

23
CP(C)CNC(=O)CC(F)F C6H12F2NOP
C 1.0094 0.8209 -2.5052
P 0.3330 -0.8816 -2.3542
C -1.3337 -0.4782 -1.7099
C 1.1718 -1.4130 -0.7858
N 1.0679 -0.5202 0.3510
C 0.1489 -0.7066 1.3257
O -0.6244 -1.6495 1.3514
C 0.1243 0.3449 2.4171
C -1.2381 0.9845 2.4630
F -1.3060 1.8520 3.5042
F -1.4340 1.7133 1.3269
H 0.8177 1.4253 -1.6168
H 0.5369 1.3105 -3.3557
H 2.0814 0.7831 -2.6987
H -1.2975 0.2301 -0.8817
H -1.8280 -1.3885 -1.3751
H -1.9209 -0.0428 -2.5179
H 0.7360 -2.3647 -0.4858
H 2.2246 -1.5833 -1.0126
H 1.6116 0.3228 0.3629
H 0.2999 -0.1535 3.3686
H 0.8684 1.1287 2.2810
H -2.0489 0.2658 2.5477

CP(C)CNC(=O)CF, C5H11FNOP

Rotational constants (GHz): 2.146, 0.795, 0.700

20
CP(C)CNC(=O)CF C5H11FNOP
C 1.5400 1.5953 -1.1249
P 2.0439 0.4467 0.2174
C 0.9491 1.0559 1.5543
C 1.1036 -1.0680 -0.2986
N -0.3100 -0.8978 -0.5596
C -1.2453 -1.2236 0.3522
O -1.0178 -1.7050 1.4487
C -2.6780 -0.9585 -0.0586
F -2.7613 -0.3958 -1.3245
H 1.9286 2.5878 -0.9004
H 0.4562 1.6675 -1.2287
H 1.9758 1.2756 -2.0713
H 0.9741 0.3643 2.3944
H 1.3157 2.0248 1.8912
H -0.0832 1.1669 1.2206
H 1.1989 -1.8016 0.5005
H 1.5870 -1.4751 -1.1869
H -0.6243 -0.4882 -1.4212
H -3.2245 -1.8984 -0.0596
H -3.1284 -0.2727 0.6552

CP(C)CNC(=O)Cc1ccc(C#N)cc1, C12H15N2OP

Rotational constants (GHz): 0.719, 0.286, 0.243

31
CP(C)CNC(=O)Cc1ccc(C#N)cc1 C12H15N2OP
C 1.6454 1.7748 -2.1047
P 0.6025 2.9406 -1.1375
C 0.6890 2.1199 0.4994
C -1.0800 2.3865 -1.6943
N -1.3705 0.9718 -1.5816
C -2.0444 0.4610 -0.5209
O -2.5577 1.1519 0.3418
C -2.0657 -1.0580 -0.4450
C -0.9185 -1.5181 0.4179
C 0.1663 -2.1967 -0.1337
C 1.2505 -2.5640 0.6530
C 1.2529 -2.2479 2.0108
C 2.3711 -2.6195 2.8286
N 3.2765 -2.9177 3.4866
C 0.1688 -1.5701 2.5754
C -0.9071 -1.2098 1.7806
H 1.5465 1.9817 -3.1703
H 1.3951 0.7299 -1.9088
H 2.6890 1.9279 -1.8330
H 0.5210 1.0437 0.4325
H 1.6773 2.2938 0.9243
H -0.0556 2.5519 1.1661
H -1.8181 2.9127 -1.0912
H -1.2085 2.7019 -2.7302
H -0.9079 0.3313 -2.2007
H -1.9954 -1.5065 -1.4359
H -3.0174 -1.3405 0.0001
H 0.1649 -2.4462 -1.1867
H 2.0897 -3.0916 0.2239
H 0.1796 -1.3293 3.6283
H -1.7391 -0.6653 2.2053